Isomers, computed (gas phase, 298.15 K, ±0.19 kcal/mol)

C4H4F4O:

isomer            enthalpy above the lowest of these (kcal/mol)
F/C=C\OCC(F)(F)F  0.0
F/C=C/OCC(F)(F)F  0.6

C4H6N2O:

isomer              enthalpy above the lowest of these (kcal/mol)
N#C[C@@H](O)/C=C/N  0.0
N#C[C@@H](O)/C=C\N  0.0

C11H9ClN2O2:

isomer                        enthalpy above the lowest of these (kcal/mol)
N#Cc1ccc(CC(=O)O/N=C\CCl)cc1  0.5
N#Cc1ccc(CC(=O)O/N=C/CCl)cc1  0.0